**Proton affinities, calculated (isolated molecules, 298.15 K, machine-learned potential, ±0.4 kcal/mol)**

O=C(Br)CCF:

| ion formed | atom | proton affinity (kcal/mol) |
| --- | --- | --- |
| [OH+]=C(Br)CCF | O | 179.9 |

O=C(Br)CCO:

| ion formed | atom | proton affinity (kcal/mol) |
| --- | --- | --- |
| OCCC(=[OH+])Br | O | 189.8 |
| O=C(Br)CC[OH2+] | O | 189.5 |

O=C(Br)CF:

| ion formed | atom | proton affinity (kcal/mol) |
| --- | --- | --- |
| [OH+]=C(Br)CF | O | 172.5 |